**Tautomeric equilibria, calculated (gas phase, 298.15 K, ±0.5 kcal/mol)**

tautomer A,tautomer B,ΔH (A to B) (kcal/mol),ΔG (A to B) (kcal/mol)
CC(=O)OC1CCC(=O)CC1,C=C(O)OC1CC=C(O)CC1,35.5,36.2
CC(=O)OC1CCC(=O)CC1,CC(=O)OC1CC=C(O)CC1,9.2,9.3
CC(=O)OC1CCC(=O)CC1,C=C(O)OC1CCC(=O)CC1,26.9,27.5
Sc1cnc(Cc2ccccc2)nc1,SC1=CNC(=Cc2ccccc2)N=C1,18.1,18.8
Sc1cnc(Cc2ccccc2)nc1,S=C1C=NC(Cc2ccccc2)=NC1,25.9,26.5
Sc1cnc(Cc2ccccc2)nc1,S=C1C=NC(=Cc2ccccc2)NC1,27.0,28.2
C=C(C)C1CC(=O)NC1=O,C=C(C)C1CC(=O)N=C1O,15.9,16.0
C=C(C)C1CC(=O)NC1=O,CC(C)=C1CC(O)=NC1=O,11.0,10.5
C=C(C)C1CC(=O)NC1=O,CC(C)=C1CC(=O)NC1=O,-5.5,-6.0
C=C(C)C1CC(=O)NC1=O,CC(C)C1=CC(=O)NC1=O,-2.1,-2.1
NC1COC(=O)C1S,NC1COC(O)=C1S,17.5,17.0
NC1COC(=O)C1S,NC1COC(O)C1=S,23.9,23.7
NC1COC(=O)C1S,N=C1COC(O)C1S,17.5,17.2
NC1COC(=O)C1S,NC1=COC(O)C1S,19.5,19.1